Proton affinities of C=Cc1cc(OC(C)=O)n[nH]1 (computed, gas phase, 298.15 K, from a machine-learned potential, ±0.02 eV):

ion formed	atom	proton affinity (eV)
C=Cc1cc(OC(C)=O)[nH+][nH]1	N	9.626
C=Cc1cc(OC(C)=[OH+])n[nH]1	O	9.174